Conformers (computed, isolated molecules, atoms numbered as in the SMILES, hydrogens last, machine-learned potential, ±0.004 eV):

**Cc1ccc(C(=O)/C=C/[C@@H](O)C(C)(C)C)cc1**

conformer  shape                                                                                             ΔE (eV)
1          C4-C5-C6-O7 162°; C5-C6-C8-C9 166°; C8-C9-C10-O11 -15°; C9-C10-O11-H26 -60°; C9-C10-C12-C13 174°  0.000
2          C4-C5-C6-O7 -13°; C5-C6-C8-C9 167°; C8-C9-C10-O11 -13°; C9-C10-O11-H26 -59°; C9-C10-C12-C13 57°   0.001
3          C4-C5-C6-O7 9°; C5-C6-C8-C9 -175°; C8-C9-C10-O11 -12°; C9-C10-O11-H26 -61°; C9-C10-C12-C13 56°    0.006
4          C4-C5-C6-O7 13°; C5-C6-C8-C9 -167°; C8-C9-C10-O11 3°; C9-C10-O11-H26 65°; C9-C10-C12-C13 177°     0.029
5          C4-C5-C6-O7 149°; C5-C6-C8-C9 -29°; C8-C9-C10-O11 122°; C9-C10-O11-H26 -54°; C9-C10-C12-C13 62°   0.033

**Cc1ccc(C(=O)/C=C\[C@@H](O)C(C)(C)C)cc1**

conformer  shape                                                                                                                               ΔE (eV)
1          C4-C5-C6-O7 -14°; C5-C6-C8-C9 151°; C8-C9-C10-O11 78°; C9-C10-O11-H26 -68°; C9-C10-C12-C13 -64°; hydrogen bond O11-H···O7 1.99 Å    0.000
2          C4-C5-C6-O7 164°; C5-C6-C8-C9 153°; C8-C9-C10-O11 77°; C9-C10-O11-H26 -68°; C9-C10-C12-C13 -65°; hydrogen bond O11-H···O7 1.98 Å    0.003
3          C4-C5-C6-O7 -18°; C5-C6-C8-C9 164°; C8-C9-C10-O11 -23°; C9-C10-O11-H26 51°; C9-C10-C12-C13 52°; hydrogen bond O11-H···O7 1.77 Å     0.058
4          C4-C5-C6-O7 -160°; C5-C6-C8-C9 -166°; C8-C9-C10-O11 -39°; C9-C10-O11-H26 44°; C9-C10-C12-C13 -69°; hydrogen bond O11-H···O7 1.73 Å  0.070